## Conformers of O=C(O)c1ccc(O[C@H]2C[C@@H](/C=N\O)CO2)cc1, computed (isolated molecules, atoms numbered as in the SMILES, hydrogens last, from a machine-learned potential, ±0.4 kJ/mol)

conformer	shape	energy above the lowest (kJ/mol)
1	O1-C2-O3-H19 0°; O1-C2-C4-C5 1°; C6-C7-O8-C9 6°; C7-O8-C9-C10 177°; C10-C11-C12-N13 -175°	0.00
2	O1-C2-O3-H19 0°; O1-C2-C4-C5 179°; C6-C7-O8-C9 7°; C7-O8-C9-C10 175°; C10-C11-C12-N13 -79°	1.05
3	O1-C2-O3-H19 0°; O1-C2-C4-C5 178°; C6-C7-O8-C9 10°; C7-O8-C9-C10 172°; C10-C11-C12-N13 -160°	2.08
4	O1-C2-O3-H19 0°; O1-C2-C4-C5 -1°; C6-C7-O8-C9 10°; C7-O8-C9-C10 172°; C10-C11-C12-N13 -162°	2.20